Geometry, calculated (gas phase, Å, at the energy minimum):

13
C3H7BClF
H -0.730 2.355 1.400
H -0.701 -0.226 -1.581
H -1.615 1.822 -0.041
H 0.086 -2.683 -0.898
H 1.483 -1.771 -1.424
C -0.192 0.362 0.696
H -0.919 -0.156 1.341
C 0.724 -1.833 -0.636
F 1.374 -2.143 0.561
B -0.098 -0.512 -0.591
Cl 0.507 2.660 -0.562
H 0.743 0.341 1.257
C -0.662 1.784 0.479

Structure: FCBCCCl

23
C9H12BF
H -0.360 2.414 2.878
C 1.103 0.842 2.880
H 1.028 -1.345 -1.721
C -1.148 -0.337 -1.467
H -1.796 1.330 1.193
H 1.096 -0.150 -4.089
C 0.797 0.438 -3.216
H 0.928 -1.958 0.980
H 1.699 0.964 -2.882
F -0.122 1.399 -3.645
C -1.384 -1.012 -0.111
C -0.533 -0.389 0.963
H -1.442 0.715 -1.437
H -1.148 -2.074 -0.185
B 0.276 -0.484 -2.072
H 1.733 1.317 3.619
C -0.073 1.459 2.462
C 0.646 -0.998 1.392
C 1.459 -0.389 2.343
H -2.436 -0.935 0.168
H -1.810 -0.778 -2.230
H 2.368 -0.878 2.665
C -0.881 0.847 1.512

Structure: FCBCCc1ccccc1